Tautomers, calculated (gas phase, 298.15 K, ±1.5 kJ/mol)

tautomer A,tautomer B,ΔH (A to B) (kJ/mol),ΔG (A to B) (kJ/mol)
NS(=O)(=O)c1nnn[nH]1,NS(=O)(=O)c1nn[nH]n1,0.1,0.7
NS(=O)(=O)c1ncn[nH]1,NS(=O)(=O)c1nnc[nH]1,17.9,17.6
NS(=O)(=O)c1nc[nH]n1,NS(=O)(=O)c1nnc[nH]1,13.7,13.0
N=C1NC(Br)=CC1Br,Nc1[nH]c(Br)cc1Br,-24.5,-27.3
NC1=NC(Br)=CC1Br,Nc1[nH]c(Br)cc1Br,-11.9,-15.6
NC1=C(Br)CC(Br)=N1,Nc1[nH]c(Br)cc1Br,-21.7,-24.6
N=C1N=C(Br)CC1Br,Nc1[nH]c(Br)cc1Br,-13.6,-18.1